**Bond dissociation enthalpies (calculated, gas phase, 298.15 K, some bonds left out, from a machine-learned potential, ±0.5 kcal/mol)**

CN(C)CNc1ccccc1

bond	radicals formed	bond dissociation enthalpy (kcal/mol)
C-N	[CH3] (methyl radical) + C[N]CNc1ccccc1	79.5
C-N	C[N]C + [CH2]Nc1ccccc1	72.9
C-N	[CH2]N(C)C + [NH]c1ccccc1	67.1
C-N	CN(C)C[NH] + [c]1ccccc1 (phenyl radical)	100.4
C-H	[CH2]N(C)CNc1ccccc1 + [H] (hydrogen atom)	92.1
C-H	CN(C)[CH]Nc1ccccc1 + [H] (hydrogen atom)	90.2
N-H	CN(C)C[N]c1ccccc1 + [H] (hydrogen atom)	88.3
C-H	CN(C)CNc1[c]cccc1 + [H] (hydrogen atom)	112.3
C-H	CN(C)CNc1c[c]ccc1 + [H] (hydrogen atom)	111.7
C-H	CN(C)CNc1cc[c]cc1 + [H] (hydrogen atom)	113.1

CC1CCC(Oc2ccc(Cl)cc2F)Cc2onnc21

bond	radicals formed	bond dissociation enthalpy (kcal/mol)
C-C	[CH3] (methyl radical) + Fc1cc(Cl)ccc1OC1CC[CH]c2nnoc2C1	78.4
C-O	CC1CC[CH]Cc2onnc21 + [O]c1ccc(Cl)cc1F	65.8
C-O	CC1CCC([O])Cc2onnc21 + Fc1[c]ccc(Cl)c1	102.2
C-Cl	CC1CCC(Oc2cc[c]cc2F)Cc2onnc21 + [Cl] (chlorine atom)	96.6
C-F	CC1CCC(Oc2[c]cc(Cl)cc2)Cc2onnc21 + [F] (fluorine atom)	122.3
C-H	[CH2]C1CCC(Oc2ccc(Cl)cc2F)Cc2onnc21 + [H] (hydrogen atom)	102.4
C-H	C[C]1CCC(Oc2ccc(Cl)cc2F)Cc2onnc21 + [H] (hydrogen atom)	87.1
C-H	CC1[CH]CC(Oc2ccc(Cl)cc2F)Cc2onnc21 + [H] (hydrogen atom)	99.4
C-H	CC1C[CH]C(Oc2ccc(Cl)cc2F)Cc2onnc21 + [H] (hydrogen atom)	97.9
C-H	CC1CC[C](Oc2ccc(Cl)cc2F)Cc2onnc21 + [H] (hydrogen atom)	96.0
C-H	CC1CCC(Oc2[c]cc(Cl)cc2F)Cc2onnc21 + [H] (hydrogen atom)	112.8
C-H	CC1CCC(Oc2c[c]c(Cl)cc2F)Cc2onnc21 + [H] (hydrogen atom)	115.3
C-H	CC1CCC(Oc2ccc(Cl)[c]c2F)Cc2onnc21 + [H] (hydrogen atom)	116.8
C-H	CC1CCC(Oc2ccc(Cl)cc2F)[CH]c2onnc21 + [H] (hydrogen atom)	88.2

C=CCC=COc1ccccc1

bond	radicals formed	bond dissociation enthalpy (kcal/mol)
C-C	[CH]=C (vinyl radical) + [CH2]C=COc1ccccc1	84.5
C-C	[CH2]C=C (allyl radical) + [CH]=COc1ccccc1	89.1
C-O	[CH]=CCC=C + [O]c1ccccc1 (phenoxy radical)	79.8
C-O	C=CCC=C[O] + [c]1ccccc1 (phenyl radical)	76.6
C-H	[CH]=CCC=COc1ccccc1 + [H] (hydrogen atom)	111.5
C-H	C=[C]CC=COc1ccccc1 + [H] (hydrogen atom)	108.0
C-H	C=C[CH]C=COc1ccccc1 + [H] (hydrogen atom)	77.0
C-H	C=CC[C]=COc1ccccc1 + [H] (hydrogen atom)	112.1
C-H	C=CCC=[C]Oc1ccccc1 + [H] (hydrogen atom)	108.9
C-H	C=CCC=COc1[c]cccc1 + [H] (hydrogen atom)	113.6
C-H	C=CCC=COc1c[c]ccc1 + [H] (hydrogen atom)	112.7
C-H	C=CCC=COc1cc[c]cc1 + [H] (hydrogen atom)	113.6

O=C(O)C1NC1O

bond	radicals formed	bond dissociation enthalpy (kcal/mol)
C-O	O=[C]C1NC1O + [OH] (hydroxyl radical)	110.6
C-C	O=[C]O + OC1[CH]N1	99.6
C-O	O=C(O)C1[CH]N1 + [OH] (hydroxyl radical)	104.6
O-H	[O]C(=O)C1NC1O + [H] (hydrogen atom)	111.5
C-H	O=C(O)[C]1NC1O + [H] (hydrogen atom)	103.7
N-H	O=C(O)C1[N]C1O + [H] (hydrogen atom)	99.3
C-H	O=C(O)C1N[C]1O + [H] (hydrogen atom)	105.8